Computed vibrations (gas phase, harmonic):

**CS[C@](O)(C#N)CC#N, C5H6N2OS**

Vibrational wavenumbers, cm⁻¹: 61, 89, 110, 146, 155, 188, 221, 310, 331, 364, 380, 415, 499, 509, 588, 659, 738, 876, 940, 982, 991, 1018, 1065, 1133, 1262, 1318, 1360, 1392, 1465, 1474, 1493, 2293, 2301, 3058, 3079, 3136, 3155, 3163, 3771
Zero-point energy: 66.5 kcal/mol
Entropy at 298.15 K (vibrations below 60 cm^-1 counted as 60): 418.7 J/(mol K)
Rotational constants (GHz): 2.017, 1.127, 0.881

**CS[C@](O)(C#N)CC(=O)O, C5H7NO3S**

Vibrational wavenumbers, cm⁻¹: 41, 76, 95, 123, 148, 159, 217, 248, 321, 345, 386, 434, 499, 522, 580, 622, 639, 660, 726, 746, 885, 902, 982, 990, 1031, 1060, 1151, 1192, 1255, 1313, 1358, 1426, 1446, 1464, 1474, 1494, 1797, 2290, 3055, 3067, 3141, 3151, 3163, 3660, 3758
Zero-point energy: 77.3 kcal/mol
Entropy at 298.15 K (vibrations below 60 cm^-1 counted as 60): 435.2 J/(mol K)
Rotational constants (GHz): 1.765, 0.822, 0.714

**CS[C@](O)(C#N)C[N+](=O)[O-], C4H6N2O3S**

Vibrational wavenumbers, cm⁻¹: 47, 75, 95, 122, 148, 162, 216, 248, 324, 368, 382, 454, 496, 525, 571, 613, 687, 737, 755, 910, 937, 983, 991, 1042, 1079, 1158, 1258, 1341, 1360, 1404, 1426, 1466, 1473, 1494, 1622, 2290, 3057, 3102, 3153, 3166, 3188, 3698
Zero-point energy: 69.5 kcal/mol
Entropy at 298.15 K (vibrations below 60 cm^-1 counted as 60): 432.1 J/(mol K)
Rotational constants (GHz): 1.741, 0.872, 0.756

**CS[C@](O)(C#N)C[SiH3], C4H9NOSSi**

Vibrational wavenumbers, cm⁻¹: 68, 91, 112, 141, 148, 171, 200, 237, 280, 298, 388, 413, 501, 535, 549, 611, 708, 742, 758, 843, 914, 943, 960, 972, 980, 989, 1015, 1134, 1193, 1240, 1356, 1377, 1453, 1473, 1494, 2258, 2268, 2279, 2290, 3037, 3055, 3101, 3152, 3158, 3796
Zero-point energy: 76.7 kcal/mol
Entropy at 298.15 K (vibrations below 60 cm^-1 counted as 60): 428.7 J/(mol K)
Rotational constants (GHz): 2.340, 0.939, 0.808

**CSC[C@](O)(C#N)N(C)C, C6H12N2OS**

Vibrational wavenumbers, cm⁻¹: 75, 100, 112, 134, 143, 199, 211, 224, 234, 257, 332, 352, 412, 432, 449, 476, 500, 593, 619, 710, 724, 790, 848, 935, 982, 992, 1017, 1067, 1086, 1122, 1157, 1197, 1234, 1272, 1291, 1314, 1353, 1403, 1441, 1457, 1471, 1480, 1499, 1502, 1510, 1517, 1528, 2274, 2983, 2986, 3050, 3082, 3103, 3107, 3138, 3141, 3151, 3165, 3173, 3679
Zero-point energy: 114.1 kcal/mol
Entropy at 298.15 K (vibrations below 60 cm^-1 counted as 60): 445.1 J/(mol K)
Rotational constants (GHz): 1.660, 0.856, 0.744